Computed enthalpies of isomers of C16H21FN4O2S (isolated molecules, 298.15 K, machine-learned potential, ±1.4 kJ/mol)

isomer,relative enthalpy (kJ/mol)
CN[C@@]1(SC)OCC[C@@]1(F)C#Cc1ccnc(CN)c1NC(C)=O,1.8
CN[C@@]1(SC)OCC[C@]1(F)C#Cc1ccnc(CN)c1NC(C)=O,0.0